## Computed tautomers (isolated molecules, 298.15 K, ±0.02 eV)

{"tautomer_a": "NC(O)=CC=CC(=O)CC(F)(F)F", "tautomer_b": "NC(=O)CC=CC(=O)CC(F)(F)F", "delta_h_a_to_b_ev": -0.635, "delta_g_a_to_b_ev": -0.610, "b_at_equilibrium": ">99"}
{"tautomer_a": "NC(=O)C=CC=C(O)CC(F)(F)F", "tautomer_b": "NC(=O)CC=CC(=O)CC(F)(F)F", "delta_h_a_to_b_ev": -0.246, "delta_g_a_to_b_ev": -0.205, "b_at_equilibrium": ">99"}
{"tautomer_a": "N=C(O)CC=CC(=O)CC(F)(F)F", "tautomer_b": "NC(=O)CC=CC(=O)CC(F)(F)F", "delta_h_a_to_b_ev": -0.544, "delta_g_a_to_b_ev": -0.570, "b_at_equilibrium": ">99"}
{"tautomer_a": "N=C(O)CC=CC(O)=CC(F)(F)F", "tautomer_b": "NC(=O)CC=CC(=O)CC(F)(F)F", "delta_h_a_to_b_ev": -0.892, "delta_g_a_to_b_ev": -0.879, "b_at_equilibrium": ">99"}
{"tautomer_a": "NC(O)=CC=CC(=O)CC1CC1", "tautomer_b": "NC(=O)CC=CC(=O)CC1CC1", "delta_h_a_to_b_ev": -0.716, "delta_g_a_to_b_ev": -0.688, "b_at_equilibrium": ">99"}
{"tautomer_a": "N=C(O)C=CC=C(O)CC1CC1", "tautomer_b": "NC(=O)CC=CC(=O)CC1CC1", "delta_h_a_to_b_ev": -0.781, "delta_g_a_to_b_ev": -0.768, "b_at_equilibrium": ">99"}
{"tautomer_a": "NC(=O)C=CCC(=O)CC1CC1", "tautomer_b": "NC(=O)CC=CC(=O)CC1CC1", "delta_h_a_to_b_ev": -0.109, "delta_g_a_to_b_ev": -0.080, "b_at_equilibrium": 96}
{"tautomer_a": "NC(=O)C=CCC(O)=CC1CC1", "tautomer_b": "NC(=O)CC=CC(=O)CC1CC1", "delta_h_a_to_b_ev": -0.481, "delta_g_a_to_b_ev": -0.499, "b_at_equilibrium": ">99"}
{"tautomer_a": "NC(=O)CC=CC(O)=CCO", "tautomer_b": "NC(=O)CC=CC(=O)CCO", "delta_h_a_to_b_ev": -0.417, "delta_g_a_to_b_ev": -0.377, "b_at_equilibrium": ">99"}
{"tautomer_a": "N=C(O)C=CC=C(O)CCO", "tautomer_b": "NC(=O)CC=CC(=O)CCO", "delta_h_a_to_b_ev": -0.751, "delta_g_a_to_b_ev": -0.752, "b_at_equilibrium": ">99"}
{"tautomer_a": "N=C(O)CC=CC(=O)CCO", "tautomer_b": "NC(=O)CC=CC(=O)CCO", "delta_h_a_to_b_ev": -0.555, "delta_g_a_to_b_ev": -0.531, "b_at_equilibrium": ">99"}
{"tautomer_a": "NC(=O)C=CCC(=O)CCO", "tautomer_b": "NC(=O)CC=CC(=O)CCO", "delta_h_a_to_b_ev": -0.028, "delta_g_a_to_b_ev": -0.037, "b_at_equilibrium": 81}
{"tautomer_a": "N=C(O)CC=CC(O)=CCc1ccccc1", "tautomer_b": "NC(=O)CC=CC(=O)CCc1ccccc1", "delta_h_a_to_b_ev": -0.909, "delta_g_a_to_b_ev": -0.918, "b_at_equilibrium": ">99"}
{"tautomer_a": "NC(O)=CC=CC(O)=CCc1ccccc1", "tautomer_b": "NC(=O)CC=CC(=O)CCc1ccccc1", "delta_h_a_to_b_ev": -1.182, "delta_g_a_to_b_ev": -1.176, "b_at_equilibrium": ">99"}
{"tautomer_a": "N=C(O)C=CC=C(O)CCc1ccccc1", "tautomer_b": "NC(=O)CC=CC(=O)CCc1ccccc1", "delta_h_a_to_b_ev": -0.761, "delta_g_a_to_b_ev": -0.797, "b_at_equilibrium": ">99"}
{"tautomer_a": "N=C(O)C=CCC(=O)CCc1ccccc1", "tautomer_b": "NC(=O)CC=CC(=O)CCc1ccccc1", "delta_h_a_to_b_ev": -0.617, "delta_g_a_to_b_ev": -0.648, "b_at_equilibrium": ">99"}
{"tautomer_a": "N=C(O)C=CCC(=O)CCl", "tautomer_b": "NC(=O)CC=CC(=O)CCl", "delta_h_a_to_b_ev": -0.548, "delta_g_a_to_b_ev": -0.536, "b_at_equilibrium": ">99"}
{"tautomer_a": "N=C(O)CC=CC(=O)CCl", "tautomer_b": "NC(=O)CC=CC(=O)CCl", "delta_h_a_to_b_ev": -0.561, "delta_g_a_to_b_ev": -0.591, "b_at_equilibrium": ">99"}
{"tautomer_a": "NC(O)=CC=CC(=O)CCl", "tautomer_b": "NC(=O)CC=CC(=O)CCl", "delta_h_a_to_b_ev": -0.648, "delta_g_a_to_b_ev": -0.617, "b_at_equilibrium": ">99"}
{"tautomer_a": "NC(=O)CC=CC(O)=CCl", "tautomer_b": "NC(=O)CC=CC(=O)CCl", "delta_h_a_to_b_ev": -0.297, "delta_g_a_to_b_ev": -0.315, "b_at_equilibrium": ">99"}
{"tautomer_a": "N=C(O)CC=CC(=O)C=[N+]([O-])O", "tautomer_b": "NC(=O)CC=CC(=O)C[N+](=O)[O-]", "delta_h_a_to_b_ev": -0.619, "delta_g_a_to_b_ev": -0.653, "b_at_equilibrium": ">99"}
{"tautomer_a": "NC(O)=CC=CC(O)=C[N+](=O)[O-]", "tautomer_b": "NC(=O)CC=CC(=O)C[N+](=O)[O-]", "delta_h_a_to_b_ev": -0.535, "delta_g_a_to_b_ev": -0.562, "b_at_equilibrium": ">99"}
{"tautomer_a": "NC(O)=CC=CC(=O)C=[N+]([O-])O", "tautomer_b": "NC(=O)CC=CC(=O)C[N+](=O)[O-]", "delta_h_a_to_b_ev": -0.988, "delta_g_a_to_b_ev": -0.975, "b_at_equilibrium": ">99"}
{"tautomer_a": "N=C(O)C=CCC(O)=C[N+](=O)[O-]", "tautomer_b": "NC(=O)CC=CC(=O)C[N+](=O)[O-]", "delta_h_a_to_b_ev": -0.497, "delta_g_a_to_b_ev": -0.534, "b_at_equilibrium": ">99"}
{"tautomer_a": "N=C(O)C=CCC(O)=Cc1ccccc1", "tautomer_b": "NC(=O)CC=CC(=O)Cc1ccccc1", "delta_h_a_to_b_ev": -0.926, "delta_g_a_to_b_ev": -0.930, "b_at_equilibrium": ">99"}
{"tautomer_a": "NC(O)=CC=CC(O)=Cc1ccccc1", "tautomer_b": "NC(=O)CC=CC(=O)Cc1ccccc1", "delta_h_a_to_b_ev": -1.066, "delta_g_a_to_b_ev": -1.058, "b_at_equilibrium": ">99"}
{"tautomer_a": "NC(=O)CC=CC(O)=Cc1ccccc1", "tautomer_b": "NC(=O)CC=CC(=O)Cc1ccccc1", "delta_h_a_to_b_ev": -0.345, "delta_g_a_to_b_ev": -0.349, "b_at_equilibrium": ">99"}
{"tautomer_a": "N=C(O)CC=CC(O)=Cc1ccccc1", "tautomer_b": "NC(=O)CC=CC(=O)Cc1ccccc1", "delta_h_a_to_b_ev": -0.859, "delta_g_a_to_b_ev": -0.847, "b_at_equilibrium": ">99"}
{"tautomer_a": "NC=C(O)C=CCBr", "tautomer_b": "NCC(=O)C=CCBr", "delta_h_a_to_b_ev": -0.135, "delta_g_a_to_b_ev": -0.168, "b_at_equilibrium": ">99"}
{"tautomer_a": "N=CC(O)C=CCBr", "tautomer_b": "NCC(=O)C=CCBr", "delta_h_a_to_b_ev": -0.372, "delta_g_a_to_b_ev": -0.416, "b_at_equilibrium": ">99"}
{"tautomer_a": "NCC(=O)C=CC=C(N)O", "tautomer_b": "NCC(=O)C=CCC(N)=O", "delta_h_a_to_b_ev": -0.690, "delta_g_a_to_b_ev": -0.655, "b_at_equilibrium": ">99"}
{"tautomer_a": "N=C(O)C=CCC(=O)CN", "tautomer_b": "NCC(=O)C=CCC(N)=O", "delta_h_a_to_b_ev": -0.580, "delta_g_a_to_b_ev": -0.558, "b_at_equilibrium": ">99"}
{"tautomer_a": "NC=C(O)CC=CC(N)=O", "tautomer_b": "NCC(=O)C=CCC(N)=O", "delta_h_a_to_b_ev": -0.375, "delta_g_a_to_b_ev": -0.350, "b_at_equilibrium": ">99"}
{"tautomer_a": "NC=C(O)C=CC=C(N)O", "tautomer_b": "NCC(=O)C=CCC(N)=O", "delta_h_a_to_b_ev": -1.063, "delta_g_a_to_b_ev": -1.063, "b_at_equilibrium": ">99"}
{"tautomer_a": "N=CC(O)C=CCC1CC1", "tautomer_b": "NCC(=O)C=CCC1CC1", "delta_h_a_to_b_ev": -0.424, "delta_g_a_to_b_ev": -0.457, "b_at_equilibrium": ">99"}
{"tautomer_a": "N=CC(O)CC=CC1CC1", "tautomer_b": "NCC(=O)C=CCC1CC1", "delta_h_a_to_b_ev": -0.381, "delta_g_a_to_b_ev": -0.422, "b_at_equilibrium": ">99"}
{"tautomer_a": "NC=C(O)C=CCC1CC1", "tautomer_b": "NCC(=O)C=CCC1CC1", "delta_h_a_to_b_ev": -0.225, "delta_g_a_to_b_ev": -0.262, "b_at_equilibrium": ">99"}
{"tautomer_a": "NC=C(O)CC=CC1CC1", "tautomer_b": "NCC(=O)C=CCC1CC1", "delta_h_a_to_b_ev": -0.383, "delta_g_a_to_b_ev": -0.411, "b_at_equilibrium": ">99"}
{"tautomer_a": "NCC(=O)C=CC=CO", "tautomer_b": "NCC(=O)C=CCC=O", "delta_h_a_to_b_ev": -0.125, "delta_g_a_to_b_ev": -0.122, "b_at_equilibrium": ">99"}
{"tautomer_a": "N=CC(O)C=CC=CO", "tautomer_b": "NCC(=O)C=CCC=O", "delta_h_a_to_b_ev": -0.545, "delta_g_a_to_b_ev": -0.593, "b_at_equilibrium": ">99"}
{"tautomer_a": "NC=C(O)CC=CC=O", "tautomer_b": "NCC(=O)C=CCC=O", "delta_h_a_to_b_ev": -0.225, "delta_g_a_to_b_ev": -0.296, "b_at_equilibrium": ">99"}
{"tautomer_a": "NCC(O)=CC=CC=O", "tautomer_b": "NCC(=O)C=CCC=O", "delta_h_a_to_b_ev": -0.085, "delta_g_a_to_b_ev": -0.131, "b_at_equilibrium": ">99"}
{"tautomer_a": "NC=C(O)CC=CCO", "tautomer_b": "NCC(=O)C=CCCO", "delta_h_a_to_b_ev": -0.423, "delta_g_a_to_b_ev": -0.400, "b_at_equilibrium": ">99"}
{"tautomer_a": "N=CC(O)CC=CCO", "tautomer_b": "NCC(=O)C=CCCO", "delta_h_a_to_b_ev": -0.442, "delta_g_a_to_b_ev": -0.424, "b_at_equilibrium": ">99"}
{"tautomer_a": "N=CC(O)C=CCCO", "tautomer_b": "NCC(=O)C=CCCO", "delta_h_a_to_b_ev": -0.455, "delta_g_a_to_b_ev": -0.430, "b_at_equilibrium": ">99"}
{"tautomer_a": "NC=C(O)C=CCCO", "tautomer_b": "NCC(=O)C=CCCO", "delta_h_a_to_b_ev": -0.262, "delta_g_a_to_b_ev": -0.238, "b_at_equilibrium": ">99"}